## Calculated reaction energies (gas phase, 298.15 K, machine-learned potential, ±0.6 kcal/mol)

reaction                                                          heat of reaction (kcal/mol)  ΔG (kcal/mol)  log10 K
OB(O)CP + ClCl -> OB(O)C(P)Cl + Cl                                -27.6                        -27.0          19.8
CC(=O)Oc1cocn1 + O[N+](=O)[O-] -> CC(=O)Oc1ncoc1[N+](=O)[O-] + O  -20.3                        -18.8          13.8
CC(=O)NCOC(C)=S + O -> CC(=O)O + CC(=S)OCN                        2.7                          1.6            -1.2